## Conformers, computed (isolated molecules, atoms numbered as in the SMILES, hydrogens last, ±0.4 kJ/mol)

### NC(=O)Cc1ccccc1C(F)F

| conformer | shape | energy above the lowest (kJ/mol) |
| --- | --- | --- |
| 1 | H14-N1-C2-O3 8°; N1-C2-C4-C5 92°; C2-C4-C5-C6 67°; C9-C10-C11-F12 120° | 0.0 |
| 2 | H14-N1-C2-O3 169°; N1-C2-C4-C5 85°; C2-C4-C5-C6 66°; C9-C10-C11-F12 4° | 1.9 |
| 3 | H14-N1-C2-O3 174°; N1-C2-C4-C5 -10°; C2-C4-C5-C6 99°; C9-C10-C11-F12 -14° | 5.0 |
| 4 | H14-N1-C2-O3 -180°; N1-C2-C4-C5 -123°; C2-C4-C5-C6 96°; C9-C10-C11-F12 -5° | 5.1 |
| 5 | H14-N1-C2-O3 8°; N1-C2-C4-C5 177°; C2-C4-C5-C6 122°; C9-C10-C11-F12 140° | 6.4 |

### C#CC[C@@H]1C[N@@]1OC(C)=O

| conformer | shape | energy above the lowest (kJ/mol) |
| --- | --- | --- |
| 1 | C2-C3-C4-C5 -88°; C5-N6-O7-C8 145°; N6-O7-C8-C9 175° | 0.0 |
| 2 | C2-C3-C4-C5 -90°; C5-N6-O7-C8 -85°; N6-O7-C8-C9 -176° | 3.5 |
| 3 | C2-C3-C4-C5 155°; C5-N6-O7-C8 -84°; N6-O7-C8-C9 -176° | 5.2 |
| 4 | C2-C3-C4-C5 151°; C5-N6-O7-C8 -177°; N6-O7-C8-C9 0° | 7.7 |
| 5 | C2-C3-C4-C5 24°; C5-N6-O7-C8 -143°; N6-O7-C8-C9 0° | 10.7 |

19
C#CC[C@@H]1C[N@@]1OC(C)=O conformer 1, 0.0 kJ/mol
C 3.484 -2.327 0.149
C 2.624 -1.602 0.580
C 1.572 -0.714 1.072
C 0.776 -0.118 -0.059
C 1.168 1.138 -0.728
N 0.094 1.139 0.282
O -1.160 1.225 -0.427
C -2.134 0.509 0.193
C -3.445 0.714 -0.508
O -1.942 -0.207 1.135
H 4.245 -2.970 -0.219
H 2.012 0.093 1.658
H 0.894 -1.258 1.730
H 0.193 -0.811 -0.650
H 2.054 1.670 -0.413
H 0.855 1.284 -1.750
H -4.248 0.558 0.205
H -3.507 1.703 -0.949
H -3.536 -0.027 -1.301

19
C#CC[C@@H]1C[N@@]1OC(C)=O conformer 2, 3.5 kJ/mol
C -2.456 -0.793 3.606
C -1.442 -0.878 2.961
C -0.225 -0.952 2.154
C -0.357 -0.150 0.885
C -0.879 -0.749 -0.358
N 0.574 -0.545 -0.179
O 0.976 0.666 -0.852
C 1.238 0.452 -2.169
C 1.738 1.721 -2.797
O 1.053 -0.589 -2.731
H -3.344 -0.726 4.184
H 0.623 -0.582 2.731
H -0.012 -1.989 1.898
H -0.495 0.916 1.001
H -1.362 -0.098 -1.071
H -1.165 -1.790 -0.389
H 0.884 2.320 -3.107
H 2.323 1.466 -3.674
H 2.329 2.301 -2.095

19
C#CC[C@@H]1C[N@@]1OC(C)=O conformer 3, 5.2 kJ/mol
C 1.301 3.106 1.994
C 1.612 1.968 1.753
C 1.952 0.575 1.468
C 0.757 -0.213 0.997
C 0.909 -1.422 0.163
N 0.499 -0.140 -0.445
O -0.932 -0.125 -0.618
C -1.309 -0.734 -1.773
C -2.793 -0.599 -1.960
O -0.559 -1.320 -2.500
H 1.036 4.113 2.200
H 2.726 0.535 0.701
H 2.358 0.107 2.366
H -0.128 -0.160 1.616
H 1.886 -1.753 -0.158
H 0.146 -2.181 0.229
H -3.190 0.241 -1.399
H -2.999 -0.485 -3.019
H -3.271 -1.514 -1.614

19
C#CC[C@@H]1C[N@@]1OC(C)=O conformer 4, 7.7 kJ/mol
C -0.784 2.746 1.036
C -0.766 2.155 -0.014
C -0.710 1.416 -1.275
C 0.377 0.373 -1.262
C 0.269 -0.872 -2.051
N 0.015 -0.894 -0.604
O 1.200 -1.447 0.007
C 1.097 -1.599 1.364
C -0.189 -1.189 2.015
O 2.051 -2.049 1.932
H -0.808 3.272 1.958
H -0.537 2.109 -2.099
H -1.670 0.930 -1.456
H 1.377 0.716 -1.041
H -0.608 -1.064 -2.652
H 1.186 -1.344 -2.367
H -1.023 -1.738 1.586
H -0.379 -0.131 1.845
H -0.098 -1.393 3.076

### C#CC[C@@H]1C[N@]1OC(C)=O

| conformer | shape | energy above the lowest (kJ/mol) |
| --- | --- | --- |
| 1 | C2-C3-C4-C5 -89°; C5-N6-O7-C8 -153°; N6-O7-C8-C9 -174° | 0.0 |
| 2 | C2-C3-C4-C5 143°; C5-N6-O7-C8 -176°; N6-O7-C8-C9 179° | 2.7 |
| 3 | C2-C3-C4-C5 147°; C5-N6-O7-C8 179°; N6-O7-C8-C9 1° | 3.0 |
| 4 | C2-C3-C4-C5 -94°; C5-N6-O7-C8 160°; N6-O7-C8-C9 -1° | 7.1 |
| 5 | C2-C3-C4-C5 148°; C5-N6-O7-C8 132°; N6-O7-C8-C9 177° | 7.9 |

19
C#CC[C@@H]1C[N@]1OC(C)=O conformer 1, 0.0 kJ/mol
C 3.736 -0.366 0.990
C 2.542 -0.341 0.831
C 1.097 -0.322 0.611
C 0.757 -0.918 -0.732
C 0.708 -0.069 -1.939
N -0.538 -0.633 -1.391
O -1.238 0.449 -0.734
C -2.037 -0.003 0.267
C -2.843 1.132 0.828
O -2.048 -1.135 0.661
H 4.787 -0.386 1.138
H 0.739 0.705 0.665
H 0.596 -0.890 1.396
H 1.019 -1.961 -0.844
H 0.975 -0.457 -2.909
H 0.845 0.992 -1.792
H -3.803 0.746 1.156
H -2.320 1.532 1.696
H -2.975 1.926 0.101

19
C#CC[C@@H]1C[N@]1OC(C)=O conformer 2, 2.7 kJ/mol
C 2.486 -1.133 0.461
C 1.352 -1.437 0.192
C -0.040 -1.768 -0.110
C -1.000 -1.189 0.900
C -2.312 -0.676 0.450
N -1.284 0.264 0.918
O -0.714 0.883 -0.254
C 0.326 1.709 0.073
C 0.893 2.291 -1.190
O 0.721 1.901 1.183
H 3.481 -0.860 0.710
H -0.164 -2.852 -0.116
H -0.287 -1.411 -1.108
H -0.900 -1.575 1.905
H -3.183 -0.725 1.085
H -2.495 -0.679 -0.615
H 1.515 1.535 -1.667
H 1.503 3.151 -0.938
H 0.102 2.569 -1.880

19
C#CC[C@@H]1C[N@]1OC(C)=O conformer 3, 3.0 kJ/mol
C 1.988 -1.943 0.531
C 0.934 -1.828 -0.041
C -0.357 -1.657 -0.708
C -1.285 -0.792 0.104
C -2.263 0.101 -0.551
N -1.097 0.681 0.128
O -0.171 1.068 -0.909
C 0.972 1.655 -0.433
C 1.114 1.803 1.050
O 1.777 2.006 -1.247
H 2.925 -2.051 1.019
H -0.202 -1.221 -1.693
H -0.826 -2.632 -0.848
H -1.512 -1.166 1.094
H -2.233 0.152 -1.630
H -3.210 0.328 -0.086
H 1.130 0.821 1.518
H 0.270 2.349 1.463
H 2.045 2.325 1.240

19
C#CC[C@@H]1C[N@]1OC(C)=O conformer 4, 7.1 kJ/mol
C -1.188 -3.427 -2.015
C -1.049 -2.501 -1.258
C -0.857 -1.361 -0.362
C 0.112 -0.376 -0.968
C 1.549 -0.432 -0.635
N 0.726 0.678 -0.129
O 0.443 0.407 1.260
C 0.064 1.515 1.967
C 0.022 2.828 1.246
O -0.206 1.352 3.122
H -1.319 -4.251 -2.672
H -0.492 -1.704 0.603
H -1.816 -0.872 -0.185
H -0.175 0.008 -1.938
H 2.303 -0.138 -1.349
H 1.846 -1.156 0.110
H -0.285 3.583 1.960
H 0.998 3.063 0.830
H -0.676 2.785 0.413